Conformers of O=C(O)[C@@]1(/C=N/c2cccnn2)CC[C@H]1CO, calculated (gas phase, atoms numbered as in the SMILES, hydrogens last, ±0.004 eV):

| conformer | shape | relative energy (eV) |
| --- | --- | --- |
| 1 | O1-C2-O3-H18 176°; O1-C2-C4-C5 -170°; C2-C4-C5-N6 -8°; C5-N6-C7-C8 155°; C14-C15-C16-O17 171°; hydrogen bond O3-H···N6 1.71 Å; hydrogen bond O17-H···O1 2.24 Å | 0.000 |
| 2 | O1-C2-O3-H18 0°; O1-C2-C4-C5 -163°; C2-C4-C5-N6 -131°; C5-N6-C7-C8 -145°; C14-C15-C16-O17 38°; hydrogen bond O17-H···O1 1.96 Å | 0.026 |
| 3 | O1-C2-O3-H18 -3°; O1-C2-C4-C5 -160°; C2-C4-C5-N6 129°; C5-N6-C7-C8 142°; C14-C15-C16-O17 172° | 0.062 |
| 4 | O1-C2-O3-H18 0°; O1-C2-C4-C5 89°; C2-C4-C5-N6 -125°; C5-N6-C7-C8 -143°; C14-C15-C16-O17 51° | 0.084 |
| 5 | O1-C2-O3-H18 0°; O1-C2-C4-C5 23°; C2-C4-C5-N6 137°; C5-N6-C7-C8 142°; C14-C15-C16-O17 36° | 0.096 |